**Computed conformers of CC(C)[C@H]1NCN[C@H]2[C@H](C(=O)CC(=O)c3[nH]cnc3N)C[C@@]21CO (gas phase, atoms numbered as in the SMILES, hydrogens last, from a machine-learned potential, ±0.4 kJ/mol)**

conformer: shape | relative energy (kJ/mol)
1: C1-C2-C4-N5 61°; C8-C9-C10-O11 -156°; C9-C10-C12-C13 70°; C10-C12-C13-O14 -113°; C12-C13-C15-N16 -2°; C2 on C4 equatorial; C9 on C8 equatorial; C21 on C22 equatorial; C23 on C22 axial; hydrogen bond N5-H···O24 2.21 Å; hydrogen bond N7-H···O14 2.21 Å; hydrogen bond N16-H···O11 2.18 Å; hydrogen bond N20-H···O14 2.25 Å; hydrogen bond O24-H···N7 1.98 Å | 0.0
2: C1-C2-C4-N5 180°; C8-C9-C10-O11 -111°; C9-C10-C12-C13 -89°; C10-C12-C13-O14 115°; C12-C13-C15-N16 1°; C2 on C4 equatorial; C9 on C8 equatorial; C21 on C22 equatorial; C23 on C22 axial; hydrogen bond N7-H···O14 2.17 Å; hydrogen bond N16-H···O11 2.02 Å; hydrogen bond N20-H···O14 2.21 Å | 3.9
3: C1-C2-C4-N5 178°; C8-C9-C10-O11 -8°; C9-C10-C12-C13 64°; C10-C12-C13-O14 -102°; C12-C13-C15-N16 179°; C2 on C4 equatorial; C9 on C8 equatorial; C21 on C22 equatorial; C23 on C22 axial; hydrogen bond N20-H···O11 2.01 Å | 15.9
4: C1-C2-C4-N5 -175°; C8-C9-C10-O11 -64°; C9-C10-C12-C13 -65°; C10-C12-C13-O14 -10°; C12-C13-C15-N16 -179°; C2 on C4 equatorial; C9 on C8 equatorial; C21 on C22 equatorial; C23 on C22 axial; hydrogen bond N7-H···O14 2.25 Å; hydrogen bond O24-H···N7 2.03 Å | 19.3
5: C1-C2-C4-N5 61°; C8-C9-C10-O11 -24°; C9-C10-C12-C13 -73°; C10-C12-C13-O14 3°; C12-C13-C15-N16 -1°; C2 on C4 equatorial; C9 on C8 equatorial; C21 on C22 equatorial; C23 on C22 axial; hydrogen bond N5-H···O24 2.20 Å; hydrogen bond N20-H···O14 2.23 Å; hydrogen bond O24-H···N7 1.99 Å | 21.8